Enthalpies of isomers (calculated, gas phase, 298.15 K)

C10H11NO2 (±0.6 kcal/mol)

isomer	ΔH relative to the lowest isomer listed (kcal/mol)
CC(=O)Oc1cccc(C2CC2)n1	0.0
COC(=O)c1cccc(C2CC2)n1	5.5
CC(=O)Oc1ccncc1C1CC1	7.0
CC(=O)Oc1cnccc1C1CC1	7.7
COC(=O)c1cnccc1C1CC1	10.0
COC(=O)c1ccncc1C1CC1	11.1

C17H21ClN2 (±0.3 kcal/mol)

isomer	ΔH relative to the lowest isomer listed (kcal/mol)
N[C@H]1CCCC[C@@H]1CCc1cncc2cccc(Cl)c12	0.0
N[C@H]1CCCC[C@H]1CCc1cncc2cccc(Cl)c12	1.2

C6H10F2O (±0.19 kcal/mol)

isomer	ΔH relative to the lowest isomer listed (kcal/mol)
CC[C@]1(F)C[C@H](F)CO1	0.0
CC[C@]1(F)C[C@@H](F)CO1	1.0

C15H28N2O (±0.3 kcal/mol)

isomer	ΔH relative to the lowest isomer listed (kcal/mol)
CC(=O)[C@H]1CCN[C@@H]2CCCCN[C@@]21C(C)(C)C	0.0
CC(=O)[C@H]1CCN[C@H]2CCCCN[C@]21C(C)(C)C	0.8
CC(=O)[C@H]1CCN[C@@H]2CCCCN[C@]21C(C)(C)C	2.7
CC(=O)[C@H]1CCN[C@H]2CCCCN[C@@]21C(C)(C)C	3.8

C3H7N3O2 (±0.4 kcal/mol)

isomer	ΔH relative to the lowest isomer listed (kcal/mol)
NCNC(=O)NC=O	0.0
CC(=O)NNC(N)=O	14.0
CN(CC(N)=O)N=O	59.8
NC[C@H](N=O)C(N)=O	65.5

C8H16O2 (±0.2 kcal/mol)

isomer	ΔH relative to the lowest isomer listed (kcal/mol)
CC(C)(C)[C@H]1CO[C@H](O)C1	0.0
CC(C)(C)[C@H]1CO[C@@H](O)C1	0.2